Calculated conformers (gas phase, atoms numbered as in the SMILES, hydrogens last, from a machine-learned potential, ±0.004 eV)

**O=[N+]([O-])[C@H]1C[C@H](CCO)[C@@]2(/C=C/c3ccccc3)CCC[C@@H]2N1**

conformer: shape, energy above the lowest (eV)
1: O1-N2-C4-C5 -153°; C5-C6-C7-C8 61°; C6-C7-C8-O9 -77°; C7-C8-O9-H32 -66°; C6-C10-C11-C12 99°; N2 on C4 axial; C7 on C6 equatorial; C11 on C10 axial; C19 on C10 equatorial; C21 on C22 equatorial, 0.000
2: O1-N2-C4-C5 -148°; C5-C6-C7-C8 168°; C6-C7-C8-O9 -172°; C7-C8-O9-H32 180°; C6-C10-C11-C12 91°; N2 on C4 axial; C7 on C6 equatorial; C11 on C10 axial; C19 on C10 equatorial; C21 on C22 equatorial, 0.012
3: O1-N2-C4-C5 -155°; C5-C6-C7-C8 173°; C6-C7-C8-O9 -168°; C7-C8-O9-H32 -63°; C6-C10-C11-C12 108°; N2 on C4 axial; C7 on C6 equatorial; C11 on C10 axial; C19 on C10 equatorial; C21 on C22 equatorial, 0.015
4: O1-N2-C4-C5 -144°; C5-C6-C7-C8 75°; C6-C7-C8-O9 65°; C7-C8-O9-H32 -170°; C6-C10-C11-C12 -103°; N2 on C4 axial; C7 on C6 equatorial; C11 on C10 axial; C19 on C10 equatorial; C21 on C22 equatorial, 0.018
5: O1-N2-C4-C5 32°; C5-C6-C7-C8 72°; C6-C7-C8-O9 -179°; C7-C8-O9-H32 -63°; C6-C10-C11-C12 -103°; N2 on C4 axial; C7 on C6 equatorial; C11 on C10 axial; C19 on C10 equatorial; C21 on C22 equatorial, 0.050

**O=[N+]([O-])[C@H]1C[C@H](CCO)[C@@]2(/C=C\c3ccccc3)CCC[C@H]2N1**

1: O1-N2-C4-C5 -164°; C5-C6-C7-C8 91°; C6-C7-C8-O9 -59°; C7-C8-O9-H32 72°; C6-C10-C11-C12 -159°; N2 on C4 axial; C7 on C6 equatorial; C11 on C10 axial; C19 on C10 equatorial; C21 on C22 axial; hydrogen bond O9-H···O3 2.26 Å, 0.000
2: O1-N2-C4-C5 17°; C5-C6-C7-C8 92°; C6-C7-C8-O9 -58°; C7-C8-O9-H32 71°; C6-C10-C11-C12 -156°; N2 on C4 axial; C7 on C6 equatorial; C11 on C10 axial; C19 on C10 equatorial; C21 on C22 axial; hydrogen bond O9-H···O1 2.27 Å, 0.001
3: O1-N2-C4-C5 22°; C5-C6-C7-C8 83°; C6-C7-C8-O9 66°; C7-C8-O9-H32 68°; C6-C10-C11-C12 150°; N2 on C4 axial; C7 on C6 equatorial; C11 on C10 axial; C19 on C10 equatorial; C21 on C22 axial, 0.063
4: O1-N2-C4-C5 15°; C5-C6-C7-C8 78°; C6-C7-C8-O9 -176°; C7-C8-O9-H32 -63°; C6-C10-C11-C12 -111°; N2 on C4 axial; C7 on C6 equatorial; C11 on C10 axial; C19 on C10 equatorial; C21 on C22 axial, 0.110
5: O1-N2-C4-C5 21°; C5-C6-C7-C8 -180°; C6-C7-C8-O9 -60°; C7-C8-O9-H32 -60°; C6-C10-C11-C12 -161°; N2 on C4 axial; C7 on C6 equatorial; C11 on C10 axial; C19 on C10 equatorial; C21 on C22 axial, 0.124

**O=[N+]([O-])[C@H]1C[C@H](Cl)C[C@H](NS(=O)(=O)c2cn[nH]n2)C1**

1: O1-N2-C4-C5 -46°; C8-C9-N10-S11 162°; C9-N10-S11-O12 -36°; N10-S11-C14-C15 -136°; N2 on C4 equatorial; Cl7 on C6 axial; N10 on C9 axial, 0.000
2: O1-N2-C4-C5 117°; C8-C9-N10-S11 170°; C9-N10-S11-O12 -20°; N10-S11-C14-C15 116°; N2 on C4 equatorial; Cl7 on C6 axial; N10 on C9 axial, 0.020
3: O1-N2-C4-C5 130°; C8-C9-N10-S11 122°; C9-N10-S11-O12 174°; N10-S11-C14-C15 -121°; N2 on C4 equatorial; Cl7 on C6 axial; N10 on C9 axial, 0.088
4: O1-N2-C4-C5 126°; C8-C9-N10-S11 130°; C9-N10-S11-O12 -180°; N10-S11-C14-C15 141°; N2 on C4 equatorial; Cl7 on C6 axial; N10 on C9 axial, 0.090
5: O1-N2-C4-C5 -51°; C8-C9-N10-S11 77°; C9-N10-S11-O12 147°; N10-S11-C14-C15 -89°; N2 on C4 equatorial; Cl7 on C6 axial; N10 on C9 axial, 0.189

**O=[N+]([O-])[C@H]1C[C@H](Cl)C[C@@H](NS(=O)(=O)c2cn[nH]n2)C1**

1: O1-N2-C4-C5 -56°; C8-C9-N10-S11 -136°; C9-N10-S11-O12 -51°; N10-S11-C14-C15 -140°; N2 on C4 equatorial; Cl7 on C6 axial; N10 on C9 equatorial, 0.000
2: O1-N2-C4-C5 -52°; C8-C9-N10-S11 -104°; C9-N10-S11-O12 -176°; N10-S11-C14-C15 142°; N2 on C4 equatorial; Cl7 on C6 axial; N10 on C9 equatorial, 0.002
3: O1-N2-C4-C5 -51°; C8-C9-N10-S11 -119°; C9-N10-S11-O12 -43°; N10-S11-C14-C15 119°; N2 on C4 equatorial; Cl7 on C6 axial; N10 on C9 equatorial, 0.032
4: O1-N2-C4-C5 119°; C8-C9-N10-S11 -150°; C9-N10-S11-O12 -24°; N10-S11-C14-C15 111°; N2 on C4 equatorial; Cl7 on C6 axial; N10 on C9 equatorial, 0.045
5: O1-N2-C4-C5 124°; C8-C9-N10-S11 -86°; C9-N10-S11-O12 158°; N10-S11-C14-C15 -115°; N2 on C4 equatorial; Cl7 on C6 axial; N10 on C9 equatorial, 0.046

**O=[N+]([O-])[C@H]1C[C@@H](Cl)C[C@H](NS(=O)(=O)c2cn[nH]n2)C1**

1: O1-N2-C4-C5 -64°; C8-C9-N10-S11 170°; C9-N10-S11-O12 -12°; N10-S11-C14-C15 102°; N2 on C4 equatorial; Cl7 on C6 equatorial; N10 on C9 axial, 0.000
2: O1-N2-C4-C5 -64°; C8-C9-N10-S11 72°; C9-N10-S11-O12 145°; N10-S11-C14-C15 -105°; N2 on C4 equatorial; Cl7 on C6 equatorial; N10 on C9 axial, 0.076
3: O1-N2-C4-C5 111°; C8-C9-N10-S11 149°; C9-N10-S11-O12 -177°; N10-S11-C14-C15 139°; N2 on C4 equatorial; Cl7 on C6 equatorial; N10 on C9 axial, 0.077
4: O1-N2-C4-C5 -66°; C8-C9-N10-S11 74°; C9-N10-S11-O12 171°; N10-S11-C14-C15 135°; N2 on C4 equatorial; Cl7 on C6 equatorial; N10 on C9 axial, 0.093

**O=[N+]([O-])[C@H]1C[C@@H](Cl)C[C@@H](NS(=O)(=O)c2cn[nH]n2)C1**

1: O1-N2-C4-C5 -61°; C8-C9-N10-S11 -124°; C9-N10-S11-O12 176°; N10-S11-C14-C15 -116°; N2 on C4 equatorial; Cl7 on C6 equatorial; N10 on C9 equatorial, 0.000
2: O1-N2-C4-C5 -66°; C8-C9-N10-S11 -134°; C9-N10-S11-O12 -49°; N10-S11-C14-C15 -142°; N2 on C4 equatorial; Cl7 on C6 equatorial; N10 on C9 equatorial, 0.008
3: O1-N2-C4-C5 -65°; C8-C9-N10-S11 -110°; C9-N10-S11-O12 48°; N10-S11-C14-C15 142°; N2 on C4 equatorial; Cl7 on C6 equatorial; N10 on C9 equatorial, 0.010
4: O1-N2-C4-C5 -66°; C8-C9-N10-S11 -91°; C9-N10-S11-O12 -42°; N10-S11-C14-C15 -123°; N2 on C4 equatorial; Cl7 on C6 equatorial; N10 on C9 equatorial, 0.011
5: O1-N2-C4-C5 -75°; C8-C9-N10-S11 -161°; C9-N10-S11-O12 10°; N10-S11-C14-C15 -105°; N2 on C4 equatorial; Cl7 on C6 equatorial; N10 on C9 equatorial, 0.039